Bond dissociation enthalpies (calculated, isolated molecules, 298.15 K, some bonds left out, machine-learned potential, ±2 kJ/mol):

CN(CC(=O)O)C(=O)CF:

| bond | radicals formed | bond dissociation enthalpy (kJ/mol) |
| --- | --- | --- |
| C-C | CN([C]=O)CC(=O)O + [CH2]F | 355 |
| C-C | [CH2]N(C)C(=O)CF + O=[C]O | 355 |
| C-N | C[N]C(=O)CF + [CH2]C(=O)O | 358 |
| C-H | CN([CH]C(=O)O)C(=O)CF + hydrogen atom ([H]) | 367 |
| C-N | methyl radical ([CH3]) + O=C(O)C[N]C(=O)CF | 379 |
| C-N | C[N]CC(=O)O + O=[C]CF | 379 |
| C-H | [CH2]N(CC(=O)O)C(=O)CF + hydrogen atom ([H]) | 395 |
| C-H | CN(CC(=O)O)C(=O)[CH]F + hydrogen atom ([H]) | 396 |
| C-F | [CH2]C(=O)N(C)CC(=O)O + fluorine atom ([F]) | 440 |
| C-O | CN(C[C]=O)C(=O)CF + hydroxyl radical ([OH]) | 457 |
| O-H | CN(CC([O])=O)C(=O)CF + hydrogen atom ([H]) | 464 |

CSC=CC1CC1C:

| bond | radicals formed | bond dissociation enthalpy (kJ/mol) |
| --- | --- | --- |
| C-S | methyl radical ([CH3]) + CC1CC1C=C[S] | 277 |
| C-S | C[S] + [CH]=CC1CC1C | 362 |
| C-H | CSC=C[C]1CC1C + hydrogen atom ([H]) | 389 |
| C-H | [CH2]SC=CC1CC1C + hydrogen atom ([H]) | 392 |
| C-C | CSC=CC1[CH]C1 + methyl radical ([CH3]) | 412 |
| C-H | [CH2]C1CC1C=CSC + hydrogen atom ([H]) | 414 |
| C-H | CS[C]=CC1CC1C + hydrogen atom ([H]) | 433 |
| C-H | CSC=CC1C[C]1C + hydrogen atom ([H]) | 443 |
| C-H | CSC=[C]C1CC1C + hydrogen atom ([H]) | 453 |
| C-H | CSC=CC1[CH]C1C + hydrogen atom ([H]) | 456 |
| C-C | [CH]=CSC + CC1[CH]C1 | 466 |

COC(=O)c1ccc(OC(C)=O)cn1:

| bond | radicals formed | bond dissociation enthalpy (kJ/mol) |
| --- | --- | --- |
| C-O | COC(=O)c1ccc([O])cn1 + acetyl radical (C[C]=O) | 323 |
| C-O | methyl radical ([CH3]) + CC(=O)Oc1ccc(C([O])=O)nc1 | 366 |
| C-H | [CH2]C(=O)Oc1ccc(C(=O)OC)nc1 + hydrogen atom ([H]) | 412 |
| C-H | [CH2]OC(=O)c1ccc(OC(C)=O)cn1 + hydrogen atom ([H]) | 416 |
| C-O | COC(=O)c1cc[c]cn1 + CC([O])=O | 418 |
| C-O | methoxy radical (C[O]) + CC(=O)Oc1ccc([C]=O)nc1 | 420 |
| C-C | CO[C]=O + CC(=O)Oc1cc[c]nc1 | 423 |
| C-H | COC(=O)c1ccc(OC(C)=O)[c]n1 + hydrogen atom ([H]) | 452 |
| C-H | COC(=O)c1c[c]c(OC(C)=O)cn1 + hydrogen atom ([H]) | 474 |
| C-H | COC(=O)c1[c]cc(OC(C)=O)cn1 + hydrogen atom ([H]) | 480 |